**Computed geometry (isolated molecules, Å, at the energy minimum)**

**C#CC(C)(C)CC#N, C7H9N**

17
C#CC(C)(C)CC#N
H 0.9462 0.9250 -1.8194
C 0.1841 0.0496 0.0019
N -3.0734 -1.0582 -0.5802
H -0.2962 1.8988 -1.0300
C 2.0279 1.1840 1.5705
C 0.0075 0.8811 -1.2707
H 1.5569 -1.3581 -0.8919
H 0.7433 -1.9768 0.5474
C 0.6126 -1.3764 -0.3517
C -2.2290 -0.5778 0.0464
H 2.7627 1.6343 2.1904
H -0.9960 -0.5437 1.7272
H -0.7502 0.4292 -1.9102
C 1.1986 0.6723 0.8609
H -1.4186 1.0391 1.0838
C -1.1348 0.0241 0.8078
H -0.1416 -1.8465 -0.9822

Rotational constants (GHz): 4.003, 1.279, 1.230

**C#CC(C)(C)CC(C)=O, C8H12O**

21
C#CC(C)(C)CC(C)=O
O 0.1010 2.4422 -0.8073
H -2.7271 -1.0878 2.0702
C 1.3793 0.5171 1.2749
C -0.7332 -0.7047 1.0595
C -1.7945 -0.9109 1.5946
H -2.3812 0.5610 -0.8132
C 1.3222 -1.7914 0.3134
C -1.8766 1.2840 -1.4533
H -0.1371 -0.6783 -1.6064
C 0.3619 0.0872 -1.0107
H 2.3480 0.6940 0.8078
H 1.4712 -2.2229 1.3018
H 0.8718 1.4723 1.3774
H -1.9475 0.9151 -2.4778
C -0.4276 1.3815 -1.0633
H 2.2972 -1.6232 -0.1445
H 1.5392 0.0936 2.2653
H 1.3474 0.2801 -1.4360
C 0.5681 -0.4616 0.4207
H 0.7680 -2.5050 -0.2945
H -2.3505 2.2575 -1.3785

Rotational constants (GHz): 2.127, 1.303, 1.062

**C#CC(C)(C)CCN, C7H13N**

21
C#CC(C)(C)CCN
H 1.8376 -1.6634 1.6482
H -2.8537 1.5046 -1.9758
H 1.4116 2.6649 2.3732
H -1.4796 -0.3129 0.7720
H -1.0536 -1.2886 -0.6255
C -1.1817 0.8082 -1.0228
C 1.1873 1.7991 1.8016
H 0.6155 -2.5265 0.7015
H 0.1372 -1.5818 2.1206
H -0.6470 0.7121 -1.9678
H -3.1462 0.9480 -0.4825
H 1.5437 0.4031 -1.4415
N -2.6133 0.7699 -1.3243
C 0.6282 -0.3930 0.3706
C -0.8319 -0.3524 -0.1085
C 0.8171 -1.6185 1.2707
H -0.8568 1.7448 -0.5573
H 1.3431 -1.3557 -1.4253
C 0.9322 0.8158 1.1508
H 2.6172 -0.5917 -0.4616
C 1.5930 -0.4859 -0.8163

Rotational constants (GHz): 2.654, 1.341, 1.137

**C#CC(C)(C)CCc1ccccc1, C13H16**

29
C#CC(C)(C)CCc1ccccc1
C 0.0797 0.9699 -4.2434
C -1.3220 -0.5499 2.4735
H 2.1582 1.4315 -3.9685
C 0.3955 -2.2851 2.3684
C -1.1255 0.6930 -3.6071
C -0.1157 0.8138 0.0559
C 1.0163 0.0912 2.8272
H -1.1078 1.1046 0.4058
C -0.0552 0.9021 -1.4440
C 0.0600 -0.8235 2.0545
H 2.0373 -0.0651 2.4759
H -2.1306 0.4460 -1.7266
C -2.4588 -0.3265 2.8100
C 1.1476 1.1782 -2.0936
H 0.2870 -2.4841 3.4335
C 0.1889 -0.6046 0.5365
H 0.7587 1.1401 2.6980
H -2.0157 0.5071 -4.1917
H -0.4829 -1.3008 0.0289
H -0.2644 -2.9585 1.8232
C 1.2178 1.2125 -3.4822
H 1.4254 -2.4959 2.0778
H 0.1311 0.9987 -5.3225
H -3.4572 -0.1299 3.1129
H 2.0358 1.3725 -1.5048
C -1.1896 0.6592 -2.2183
H 0.9780 -0.1363 3.8914
H 0.6005 1.5147 0.4870
H 1.2074 -0.8745 0.2423

Rotational constants (GHz): 1.754, 0.375, 0.344